Calculated positions (Å), a relaxed molecule. Atoms in the order of the SMILES, hydrogens last

**C=C[C@H]1CC[C@@H](C#N)C1**

Positions:
C1 0.13 -2.62 1.71
C2 0.03 -1.86 0.63
C3 0.11 -0.37 0.63
C4 1.23 0.20 -0.24
C5 0.82 1.65 -0.43
C6 -0.69 1.55 -0.72
C7 -0.91 1.37 -2.16
N8 -1.07 1.20 -3.29
C9 -1.17 0.31 0.07
H10 0.06 -3.70 1.65
H11 0.28 -2.19 2.69
H12 -0.12 -2.32 -0.34
H13 0.27 -0.03 1.66
H14 2.22 0.08 0.21
H15 1.24 -0.31 -1.21
H16 0.96 2.20 0.50
H17 1.36 2.17 -1.22
H18 -1.22 2.45 -0.43
H19 -1.84 0.59 0.87
H20 -1.71 -0.38 -0.58

Bonds of each atom but hydrogen, with their lengths:
C1: C2 1.32, H10 1.08, H11 1.08
C2: C1 1.32, C3 1.49, H12 1.08
C3: C2 1.49, C4 1.53, C9 1.55, H13 1.10
C4: C3 1.53, C5 1.52, H14 1.09, H15 1.10
C5: C4 1.52, C6 1.54, H16 1.09, H17 1.09
C6: C5 1.54, C7 1.47, C9 1.55, H18 1.08
C7: C6 1.47, N8 1.15
N8: C7 1.15
C9: C3 1.55, C6 1.55, H19 1.08, H20 1.09

Double bond: C1=C2
Triple bond: C7#N8

Angles: C1–C2–C3 125°, C2–C3–C4 114°, C2–C3–C9 113°, C4–C3–C9 104°, C3–C4–C5 103°, C4–C5–C6 103°, C5–C6–C7 110°, C5–C6–C9 105°, C7–C6–C9 111°, C6–C7–N8 178°, C3–C9–C6 106°